Relaxed molecules: calculated positions (bohr); atoms in no particular order

23
C9H13N
H 4.697 0.239 1.194
H -4.423 -0.785 -0.434
C -3.119 -2.361 -0.207
H -3.887 -3.634 1.213
H 0.165 -2.241 -5.745
C 3.046 0.769 -2.254
H 5.569 -1.828 -0.906
C -2.665 -3.618 -2.784
C -0.801 5.124 4.997
C -0.519 -1.284 0.553
H -2.190 -5.620 -2.583
C 0.739 -0.844 -1.996
C -0.709 2.850 3.437
H -4.320 -3.516 -4.006
H -2.640 6.033 4.854
H 0.559 -2.730 1.571
H -0.463 4.667 6.975
C -0.639 0.966 2.151
H 3.669 0.763 -4.217
H 0.629 6.475 4.396
H 2.573 2.717 -1.770
C -0.440 -2.163 -3.794
N 5.174 0.025 -0.647

Bonds of each atom but hydrogen, with their lengths:
C3: H2 2.058, H4 2.056, C8 2.903, C10 2.915
C6: C12 2.827, H19 2.059, H21 2.062, N23 2.768
C8: C3 2.903, H11 2.067, H14 2.060, C22 2.844
C9: C13 2.759, H15 2.056, H17 2.058, H20 2.057
C10: C3 2.915, C12 2.876, H16 2.071, C18 2.762
C12: C6 2.827, C10 2.876, C22 2.522
C13: C9 2.759, C18 2.282
C18: C10 2.762, C13 2.282
C22: H5 2.044, C8 2.844, C12 2.522
N23: H1 1.914, C6 2.768, H7 1.912

Double bond: C12=C22
Triple bond: C13#C18

SMILES: CC#C[C@H]1CCC=C1CN

Atoms in the order of the SMILES: C9, C13, C18, C10, C3, C8, C22, C12, C6, N23

---

16
C7H7ClS
Cl 3.984 -4.184 -1.018
H -1.992 3.219 4.524
C 0.789 -0.248 -0.087
H 4.818 0.004 0.057
H -5.821 1.442 2.516
C 0.557 1.361 1.978
H 2.234 2.141 2.852
H 5.970 -0.361 -4.690
C -3.742 -0.646 -0.274
S 3.587 0.390 -4.289
C -1.371 -1.255 -1.210
C 3.365 -0.842 -1.114
C -1.822 1.969 2.917
C -3.972 0.971 1.791
H -5.410 -1.434 -1.148
H -1.179 -2.522 -2.803

Bonds of each atom but hydrogen, with their lengths:
Cl1: C12 3.400
C3: C6 2.628, C11 2.635, C12 2.836
C6: C3 2.628, H7 2.046, C13 2.629
C9: C11 2.621, C14 2.633, H15 2.041
S10: H8 2.531, C12 3.413
C11: C3 2.635, C9 2.621, H16 2.044
C12: Cl1 3.400, C3 2.836, H4 2.049, S10 3.413
C13: H2 2.043, C6 2.629, C14 2.624
C14: H5 2.041, C9 2.633, C13 2.624

Aromatic bonds: C3:C6, C3:C11, C6:C13, C9:C11, C9:C14, C13:C14

C12 [C@H]: H4, Cl1, C3 anticlockwise seen from S10

SMILES: S[C@H](Cl)c1ccccc1

Atoms in the order of the SMILES: S10, C12, Cl1, C3, C6, C13, C14, C9, C11

---

23
C9H11NO2
H 2.122 -2.154 7.494
C -4.797 1.188 1.864
C 4.237 -0.284 -4.143
C -0.444 -1.161 4.576
N -0.380 -0.426 2.087
H 1.258 -0.725 1.166
H 4.326 0.832 -8.084
H -4.582 2.440 3.478
O -2.263 -0.937 5.958
C 0.318 0.877 -3.337
H -0.547 2.281 -7.097
C -1.915 1.230 -1.820
C 1.992 -2.361 5.459
H -6.046 2.054 0.481
H -3.475 2.075 -2.828
H 6.025 -1.079 -3.601
H 1.949 -4.370 5.006
C -2.304 0.660 0.638
H 3.644 -1.531 4.561
H -5.656 -0.538 2.576
O 2.442 -0.185 -2.291
C 0.779 1.433 -5.811
C 3.320 0.678 -6.326

Bonds of each atom but hydrogen, with their lengths:
C2: H8 2.054, H14 2.055, C18 2.828, H20 2.055
C3: H16 2.030, O21 2.581, C23 2.556
C4: N5 2.596, O9 2.295, C13 2.855
N5: C4 2.596, H6 1.903, C18 2.642
O9: C4 2.295
C10: C12 2.723, O21 2.595, C22 2.577
C12: C10 2.723, H15 2.041, C18 2.553
C13: H1 2.050, C4 2.855, H17 2.060, H19 2.055
C18: C2 2.828, N5 2.642, C12 2.553
O21: C3 2.581, C10 2.595
C22: C10 2.577, H11 2.033, C23 2.700
C23: C3 2.556, H7 2.031, C22 2.700

Double bonds: C4=O9, C12=C18
Aromatic bonds: C3:O21, C3:C23, C10:O21, C10:C22, C22:C23

C18=C12 Z: N5 and C10 on the same side

SMILES: CC(=O)N/C(C)=C\c1ccco1

Atoms in the order of the SMILES: C13, C4, O9, N5, C18, C2, C12, C10, C22, C23, C3, O21

---

8
C2H2N2O2
H -0.073 1.395 -2.108
O 0.043 0.799 1.748
C 1.094 -2.312 -1.341
N 1.121 -4.431 -1.864
O -3.547 1.658 3.478
C 1.047 0.390 -0.704
N -2.643 1.372 1.502
H 2.963 1.129 -0.713

Bonds of each atom but hydrogen, with their lengths:
O2: C6 2.681, N7 2.757
C3: N4 2.183, C6 2.776
N4: C3 2.183
O5: N7 2.192
C6: H1 2.058, O2 2.681, C3 2.776, H8 2.054
N7: O2 2.757, O5 2.192

Double bond: O5=N7
Triple bond: C3#N4

SMILES: N#CCON=O

Atoms in the order of the SMILES: N4, C3, C6, O2, N7, O5